**Computed reaction enthalpies from bond strengths (gas phase, 298.15 K, bond dissociation enthalpies in kJ/mol, ±2 kJ/mol)**

C#CCN(C)C=C + F (hydrogen fluoride) → C#CF (fluoroacetylene) + C=CN(C)C
Broken: C-C in C#CCN(C)C=C 477, F-H in F (hydrogen fluoride) 570
Formed: C-F in C#CF (fluoroacetylene) 542, C-H in C=CN(C)C 380
ΔH = 1047 - 922 = 125 kJ/mol

C#CCN(C)C=COc1ccccc1 + ClCl (chlorine) → Cl (hydrogen chloride) + C#CCN(C=COc1ccccc1)CCl
Broken: H-C in C#CCN(C)C=COc1ccccc1 387, Cl-Cl in ClCl (chlorine) 242
Formed: H-Cl in Cl (hydrogen chloride) 431, C-Cl in C#CCN(C=COc1ccccc1)CCl 327
ΔH = 629 - 758 = -129 kJ/mol

C=CC=CN(C)CCC(C)=O + O (water) → C=CC=CO + CNCCC(C)=O
Broken: C-N in C=CC=CN(C)CCC(C)=O 405, O-H in O (water) 496
Formed: C-O in C=CC=CO 460, N-H in CNCCC(C)=O 397
ΔH = 901 - 857 = 44 kJ/mol

C=CCC=CN(C)C + S (hydrogen sulfide) → C=CCC=CS + CNC (dimethylamine)
Broken: C-N in C=CCC=CN(C)C 399, S-H in S (hydrogen sulfide) 380
Formed: C-S in C=CCC=CS 364, N-H in CNC (dimethylamine) 393
ΔH = 779 - 757 = 22 kJ/mol